**Bond lengths and angles, calculated (isolated molecules, atoms numbered as in the SMILES, hydrogens last)**

S/C=C\C=C/Oc1ccccc1:

{"bond": "S1-C2", "length_angstrom": 1.756}
{"bond": "C2=C3", "length_angstrom": 1.343}
{"bond": "C3-C4", "length_angstrom": 1.446}
{"bond": "C4=C5", "length_angstrom": 1.339}
{"bond": "C5-O6", "length_angstrom": 1.366}
{"bond": "O6-C7", "length_angstrom": 1.374}
{"bond": "C7:C8", "length_angstrom": 1.391}
{"bond": "C8:C9", "length_angstrom": 1.387}
{"bond": "C9:C10", "length_angstrom": 1.393}
{"bond": "C10:C11", "length_angstrom": 1.389}
{"bond": "C11:C12", "length_angstrom": 1.393}
{"bond": "C12:C7", "length_angstrom": 1.390}
{"bond": "S1-H13", "length_angstrom": 1.335}
{"bond": "C2-H14", "length_angstrom": 1.079}
{"bond": "C3-H15", "length_angstrom": 1.081}
{"bond": "C4-H16", "length_angstrom": 1.082}
{"bond": "C5-H17", "length_angstrom": 1.082}
{"bond": "C8-H18", "length_angstrom": 1.080}
{"bond": "C9-H19", "length_angstrom": 1.081}
{"bond": "C10-H20", "length_angstrom": 1.080}
{"bond": "C11-H21", "length_angstrom": 1.081}
{"bond": "C12-H22", "length_angstrom": 1.080}

{"angle": "S1-C2-C3", "value_degrees": 123.2}
{"angle": "C2-C3-C4", "value_degrees": 124.6}
{"angle": "C3-C4-C5", "value_degrees": 124.1}
{"angle": "C4-C5-O6", "value_degrees": 121.2}
{"angle": "C5-O6-C7", "value_degrees": 117.1}
{"angle": "O6-C7-C8", "value_degrees": 116.5}
{"angle": "O6-C7-C12", "value_degrees": 122.5}
{"angle": "C8-C7-C12", "value_degrees": 120.9}
{"angle": "C7-C8-C9", "value_degrees": 119.4}
{"angle": "C8-C9-C10", "value_degrees": 120.5}
{"angle": "C9-C10-C11", "value_degrees": 119.6}
{"angle": "C10-C11-C12", "value_degrees": 120.6}
{"angle": "C11-C12-C7", "value_degrees": 119.1}

S/C=C\C=C\Oc1ccccc1:

{"bond": "S1-C2", "length_angstrom": 1.757}
{"bond": "C2=C3", "length_angstrom": 1.343}
{"bond": "C3-C4", "length_angstrom": 1.446}
{"bond": "C4=C5", "length_angstrom": 1.338}
{"bond": "C5-O6", "length_angstrom": 1.363}
{"bond": "O6-C7", "length_angstrom": 1.374}
{"bond": "C7:C8", "length_angstrom": 1.390}
{"bond": "C8:C9", "length_angstrom": 1.393}
{"bond": "C9:C10", "length_angstrom": 1.388}
{"bond": "C10:C11", "length_angstrom": 1.393}
{"bond": "C11:C12", "length_angstrom": 1.387}
{"bond": "C12:C7", "length_angstrom": 1.391}
{"bond": "S1-H13", "length_angstrom": 1.335}
{"bond": "C2-H14", "length_angstrom": 1.079}
{"bond": "C3-H15", "length_angstrom": 1.083}
{"bond": "C4-H16", "length_angstrom": 1.083}
{"bond": "C5-H17", "length_angstrom": 1.084}
{"bond": "C8-H18", "length_angstrom": 1.080}
{"bond": "C9-H19", "length_angstrom": 1.081}
{"bond": "C10-H20", "length_angstrom": 1.080}
{"bond": "C11-H21", "length_angstrom": 1.081}
{"bond": "C12-H22", "length_angstrom": 1.080}

{"angle": "S1-C2-C3", "value_degrees": 123.2}
{"angle": "C2-C3-C4", "value_degrees": 125.2}
{"angle": "C3-C4-C5", "value_degrees": 121.6}
{"angle": "C4-C5-O6", "value_degrees": 121.1}
{"angle": "C5-O6-C7", "value_degrees": 117.4}
{"angle": "O6-C7-C8", "value_degrees": 122.8}
{"angle": "O6-C7-C12", "value_degrees": 116.3}
{"angle": "C8-C7-C12", "value_degrees": 120.9}
{"angle": "C7-C8-C9", "value_degrees": 119.1}
{"angle": "C8-C9-C10", "value_degrees": 120.7}
{"angle": "C9-C10-C11", "value_degrees": 119.5}
{"angle": "C10-C11-C12", "value_degrees": 120.5}
{"angle": "C11-C12-C7", "value_degrees": 119.4}

CC(C)(C)CC(=O)[C@H](O)CN:

{"bond": "C1-C2", "length_angstrom": 1.528}
{"bond": "C2-C3", "length_angstrom": 1.527}
{"bond": "C2-C4", "length_angstrom": 1.529}
{"bond": "C2-C5", "length_angstrom": 1.533}
{"bond": "C5-C6", "length_angstrom": 1.505}
{"bond": "C6=O7", "length_angstrom": 1.214}
{"bond": "C6-C8", "length_angstrom": 1.527}
{"bond": "C8-O9", "length_angstrom": 1.404}
{"bond": "C8-C10", "length_angstrom": 1.519}
{"bond": "C10-N11", "length_angstrom": 1.457}
{"bond": "C1-H12", "length_angstrom": 1.091}
{"bond": "C1-H13", "length_angstrom": 1.091}
{"bond": "C1-H14", "length_angstrom": 1.087}
{"bond": "C3-H15", "length_angstrom": 1.092}
{"bond": "C3-H16", "length_angstrom": 1.091}
{"bond": "C3-H17", "length_angstrom": 1.088}
{"bond": "C4-H18", "length_angstrom": 1.090}
{"bond": "C4-H19", "length_angstrom": 1.091}
{"bond": "C4-H20", "length_angstrom": 1.091}
{"bond": "C5-H21", "length_angstrom": 1.096}
{"bond": "C5-H22", "length_angstrom": 1.095}
{"bond": "C8-H23", "length_angstrom": 1.098}
{"bond": "O9-H24", "length_angstrom": 0.969}
{"bond": "C10-H25", "length_angstrom": 1.094}
{"bond": "C10-H26", "length_angstrom": 1.090}
{"bond": "N11-H27", "length_angstrom": 1.010}
{"bond": "N11-H28", "length_angstrom": 1.012}

{"angle": "C1-C2-C3", "value_degrees": 110.3}
{"angle": "C1-C2-C4", "value_degrees": 108.7}
{"angle": "C1-C2-C5", "value_degrees": 111.0}
{"angle": "C3-C2-C4", "value_degrees": 108.9}
{"angle": "C3-C2-C5", "value_degrees": 110.8}
{"angle": "C4-C2-C5", "value_degrees": 107.1}
{"angle": "C2-C5-C6", "value_degrees": 118.1}
{"angle": "C5-C6-O7", "value_degrees": 124.7}
{"angle": "C5-C6-C8", "value_degrees": 117.0}
{"angle": "O7-C6-C8", "value_degrees": 118.3}
{"angle": "C6-C8-O9", "value_degrees": 109.5}
{"angle": "C6-C8-C10", "value_degrees": 112.3}
{"angle": "O9-C8-C10", "value_degrees": 109.2}
{"angle": "C8-C10-N11", "value_degrees": 108.8}

C=C[C@H](OC/C=C/C1CCC1)[Si](C)(C)C:

{"bond": "C1=C2", "length_angstrom": 1.334}
{"bond": "C2-C3", "length_angstrom": 1.495}
{"bond": "C3-O4", "length_angstrom": 1.426}
{"bond": "O4-C5", "length_angstrom": 1.427}
{"bond": "C5-C6", "length_angstrom": 1.494}
{"bond": "C6=C7", "length_angstrom": 1.334}
{"bond": "C7-C8", "length_angstrom": 1.488}
{"bond": "C8-C9", "length_angstrom": 1.544}
{"bond": "C9-C10", "length_angstrom": 1.544}
{"bond": "C10-C11", "length_angstrom": 1.544}
{"bond": "C3-Si12", "length_angstrom": 1.901}
{"bond": "Si12-C13", "length_angstrom": 1.869}
{"bond": "Si12-C14", "length_angstrom": 1.862}
{"bond": "Si12-C15", "length_angstrom": 1.866}
{"bond": "C11-C8", "length_angstrom": 1.552}
{"bond": "C1-H16", "length_angstrom": 1.080}
{"bond": "C1-H17", "length_angstrom": 1.081}
{"bond": "C2-H18", "length_angstrom": 1.086}
{"bond": "C3-H19", "length_angstrom": 1.100}
{"bond": "C5-H20", "length_angstrom": 1.094}
{"bond": "C5-H21", "length_angstrom": 1.090}
{"bond": "C6-H22", "length_angstrom": 1.085}
{"bond": "C7-H23", "length_angstrom": 1.088}
{"bond": "C8-H24", "length_angstrom": 1.094}
{"bond": "C9-H25", "length_angstrom": 1.087}
{"bond": "C9-H26", "length_angstrom": 1.090}
{"bond": "C10-H27", "length_angstrom": 1.087}
{"bond": "C10-H28", "length_angstrom": 1.089}
{"bond": "C11-H29", "length_angstrom": 1.088}
{"bond": "C11-H30", "length_angstrom": 1.090}
{"bond": "C13-H31", "length_angstrom": 1.091}
{"bond": "C13-H32", "length_angstrom": 1.091}
{"bond": "C13-H33", "length_angstrom": 1.091}
{"bond": "C14-H34", "length_angstrom": 1.090}
{"bond": "C14-H35", "length_angstrom": 1.090}
{"bond": "C14-H36", "length_angstrom": 1.091}
{"bond": "C15-H37", "length_angstrom": 1.090}
{"bond": "C15-H38", "length_angstrom": 1.091}
{"bond": "C15-H39", "length_angstrom": 1.092}

{"angle": "C1-C2-C3", "value_degrees": 125.0}
{"angle": "C2-C3-O4", "value_degrees": 112.6}
{"angle": "C2-C3-Si12", "value_degrees": 113.3}
{"angle": "O4-C3-Si12", "value_degrees": 105.5}
{"angle": "C3-O4-C5", "value_degrees": 112.9}
{"angle": "O4-C5-C6", "value_degrees": 111.1}
{"angle": "C5-C6-C7", "value_degrees": 123.8}
{"angle": "C6-C7-C8", "value_degrees": 125.4}
{"angle": "C7-C8-C9", "value_degrees": 120.9}
{"angle": "C7-C8-C11", "value_degrees": 118.6}
{"angle": "C9-C8-C11", "value_degrees": 87.9}
{"angle": "C8-C9-C10", "value_degrees": 88.1}
{"angle": "C9-C10-C11", "value_degrees": 88.2}
{"angle": "C10-C11-C8", "value_degrees": 87.8}